## Geometry (calculated, isolated molecules, Å, at the energy minimum)

25
C11H8F3NO2
C -0.363 -1.587 0.067
C 0.457 1.094 2.624
H 1.240 2.987 0.180
F 1.005 -0.281 4.439
F 0.563 1.792 4.845
C 0.546 0.991 0.354
H -0.500 -1.678 2.203
H -1.282 -2.662 -4.275
H 0.207 -1.897 -4.805
C -0.820 -1.704 -4.503
O -0.123 -1.441 -2.284
C -0.831 -0.838 -3.280
C 0.254 0.761 4.049
H 0.681 1.072 -1.813
F -1.017 0.422 4.314
H -0.713 -2.596 -0.099
C 0.904 2.292 2.144
H 1.183 3.182 2.680
C 0.437 0.487 -0.940
C -0.028 -0.807 -1.048
C 0.218 0.238 1.498
C -0.241 -1.076 1.344
O -1.374 0.224 -3.173
H -1.362 -1.207 -5.299
N 0.962 2.233 0.777
SMILES: CC(=O)Oc1ccc2c(C(F)(F)F)c[nH]c2c1